**Bond strengths (calculated, gas phase, 298.15 K, from a machine-learned potential, ±1.9 kJ/mol)**

**O=S(=O)(O)CCCO**

{"bond": "O-S", "radicals_formed": "O=[S](=O)CCCO + hydroxyl radical, [OH]", "bond_dissociation_enthalpy_kj_per_mol": 392}
{"bond": "C-S", "radicals_formed": "O=[S](=O)O + [CH2]CCO", "bond_dissociation_enthalpy_kj_per_mol": 354}
{"bond": "C-C", "radicals_formed": "[CH2]S(=O)(=O)O + [CH2]CO", "bond_dissociation_enthalpy_kj_per_mol": 413}
{"bond": "C-C", "radicals_formed": "[CH2]CS(=O)(=O)O + [CH2]O", "bond_dissociation_enthalpy_kj_per_mol": 386}
{"bond": "C-O", "radicals_formed": "[CH2]CCS(=O)(=O)O + hydroxyl radical, [OH]", "bond_dissociation_enthalpy_kj_per_mol": 417}
{"bond": "O-H", "radicals_formed": "[O]S(=O)(=O)CCCO + hydrogen atom, [H]", "bond_dissociation_enthalpy_kj_per_mol": 473}
{"bond": "C-H", "radicals_formed": "O=S(=O)(O)[CH]CCO + hydrogen atom, [H]", "bond_dissociation_enthalpy_kj_per_mol": 419}
{"bond": "C-H", "radicals_formed": "O=S(=O)(O)C[CH]CO + hydrogen atom, [H]", "bond_dissociation_enthalpy_kj_per_mol": 415}
{"bond": "C-H", "radicals_formed": "O=S(=O)(O)CC[CH]O + hydrogen atom, [H]", "bond_dissociation_enthalpy_kj_per_mol": 402}
{"bond": "O-H", "radicals_formed": "[O]CCCS(=O)(=O)O + hydrogen atom, [H]", "bond_dissociation_enthalpy_kj_per_mol": 457}

**O=S(=O)(O)CCCl**

{"bond": "O-S", "radicals_formed": "O=[S](=O)CCCl + hydroxyl radical, [OH]", "bond_dissociation_enthalpy_kj_per_mol": 379}
{"bond": "C-S", "radicals_formed": "O=[S](=O)O + [CH2]CCl", "bond_dissociation_enthalpy_kj_per_mol": 324}
{"bond": "C-C", "radicals_formed": "[CH2]S(=O)(=O)O + [CH2]Cl", "bond_dissociation_enthalpy_kj_per_mol": 380}
{"bond": "C-Cl", "radicals_formed": "[CH2]CS(=O)(=O)O + chlorine atom, [Cl]", "bond_dissociation_enthalpy_kj_per_mol": 350}
{"bond": "O-H", "radicals_formed": "[O]S(=O)(=O)CCCl + hydrogen atom, [H]", "bond_dissociation_enthalpy_kj_per_mol": 458}
{"bond": "C-H", "radicals_formed": "O=S(=O)(O)[CH]CCl + hydrogen atom, [H]", "bond_dissociation_enthalpy_kj_per_mol": 422}
{"bond": "C-H", "radicals_formed": "O=S(=O)(O)C[CH]Cl + hydrogen atom, [H]", "bond_dissociation_enthalpy_kj_per_mol": 408}